**Heats of reaction (calculated, gas phase, 298.15 K, ±0.017 eV)**

reaction	ΔH (eV)
C=CC=N + C (methane) = C=CC (propene) + C=N	0.458
C=CC=N + [H][H] (hydrogen) = CCC=N	-1.184
C=CC=N + Br (hydrogen bromide) = N=CCCBr	-0.582
C=CC=N + Br (hydrogen bromide) = CC(Br)C=N	-0.674